## Conformers (computed, isolated molecules, atoms numbered as in the SMILES, hydrogens last, ±0.1 kcal/mol)

### O=CC/C(O)=C/B(O)O

conformer	shape	energy above the lowest (kcal/mol)
1	O1-C2-C3-C4 134°; C2-C3-C4-O5 68°; C3-C4-O5-H13 -178°; C4-C6-B7-O8 0°; C6-B7-O8-H15 -180°; hydrogen bond O5-H···O8 1.83 Å	0.00
2	O1-C2-C3-C4 -146°; C2-C3-C4-O5 63°; C3-C4-O5-H13 -179°; C4-C6-B7-O8 0°; C6-B7-O8-H15 -180°; hydrogen bond O5-H···O8 1.84 Å	0.54
3	O1-C2-C3-C4 137°; C2-C3-C4-O5 68°; C3-C4-O5-H13 -178°; C4-C6-B7-O8 -1°; C6-B7-O8-H15 180°; hydrogen bond O5-H···O8 1.85 Å	3.33

### O=CC/C(O)=C\B(O)O

conformer	shape	energy above the lowest (kcal/mol)
1	O1-C2-C3-C4 23°; C2-C3-C4-O5 -40°; C3-C4-O5-H13 24°; C4-C6-B7-O8 -179°; C6-B7-O8-H15 0°; hydrogen bond O5-H···O1 1.84 Å	0.00
2	O1-C2-C3-C4 134°; C2-C3-C4-O5 -93°; C3-C4-O5-H13 177°; C4-C6-B7-O8 176°; C6-B7-O8-H15 -2°	1.36
3	O1-C2-C3-C4 -25°; C2-C3-C4-O5 43°; C3-C4-O5-H13 -26°; C4-C6-B7-O8 1°; C6-B7-O8-H15 180°; hydrogen bond O5-H···O1 1.86 Å	3.55
4	O1-C2-C3-C4 -136°; C2-C3-C4-O5 92°; C3-C4-O5-H13 -177°; C4-C6-B7-O8 4°; C6-B7-O8-H15 -179°	3.83

### CC(=O)COC(=O)c1cccc(O)c1

conformer	shape	energy above the lowest (kcal/mol)
1	C1-C2-C4-O5 -5°; C2-C4-O5-C6 -79°; C4-O5-C6-O7 2°; O5-C6-C8-C9 2°; C11-C12-O13-H23 180°	0.00
2	C1-C2-C4-O5 -171°; C2-C4-O5-C6 72°; C4-O5-C6-O7 5°; O5-C6-C8-C9 2°; C11-C12-O13-H23 180°	0.01
3	C1-C2-C4-O5 171°; C2-C4-O5-C6 -73°; C4-O5-C6-O7 -6°; O5-C6-C8-C9 172°; C11-C12-O13-H23 179°	0.28
4	C1-C2-C4-O5 4°; C2-C4-O5-C6 79°; C4-O5-C6-O7 -3°; O5-C6-C8-C9 177°; C11-C12-O13-H23 179°	0.37
5	C1-C2-C4-O5 171°; C2-C4-O5-C6 -71°; C4-O5-C6-O7 -5°; O5-C6-C8-C9 179°; C11-C12-O13-H23 1°	0.61

### COCCC(=O)O[C@H](C)Cc1ccc(C#N)cc1

conformer	shape	energy above the lowest (kcal/mol)
1	C1-O2-C3-C4 174°; O2-C3-C4-C5 -65°; C3-C4-C5-O6 -48°; C4-C5-O7-C8 -178°; C5-O7-C8-C9 -157°	0.00
2	C1-O2-C3-C4 171°; O2-C3-C4-C5 -71°; C3-C4-C5-O6 -31°; C4-C5-O7-C8 179°; C5-O7-C8-C9 -134°	0.16
3	C1-O2-C3-C4 176°; O2-C3-C4-C5 58°; C3-C4-C5-O6 -125°; C4-C5-O7-C8 -178°; C5-O7-C8-C9 -83°	0.97
4	C1-O2-C3-C4 177°; O2-C3-C4-C5 -60°; C3-C4-C5-O6 136°; C4-C5-O7-C8 179°; C5-O7-C8-C9 -156°	1.87

### C=CC[C@H](C(=O)c1sccc1NCC(C)=O)c1nncs1

conformer	shape	energy above the lowest (kcal/mol)
1	C1-C2-C3-C4 -114°; C2-C3-C4-C5 -63°; C3-C4-C5-O6 -42°; C4-C5-C7-S8 -1°; C10-C11-N12-C13 0°; hydrogen bond N12-H···O6 1.95 Å	0.00
2	C1-C2-C3-C4 106°; C2-C3-C4-C5 -63°; C3-C4-C5-O6 -70°; C4-C5-C7-S8 5°; C10-C11-N12-C13 -22°; hydrogen bond N12-H···O6 1.93 Å	0.41
3	C1-C2-C3-C4 5°; C2-C3-C4-C5 -175°; C3-C4-C5-O6 -31°; C4-C5-C7-S8 -170°; C10-C11-N12-C13 -9°; hydrogen bond N12-H···N18 1.94 Å	0.73
4	C1-C2-C3-C4 -118°; C2-C3-C4-C5 50°; C3-C4-C5-O6 -101°; C4-C5-C7-S8 7°; C10-C11-N12-C13 -15°; hydrogen bond N12-H···O6 1.94 Å	1.29
5	C1-C2-C3-C4 119°; C2-C3-C4-C5 -178°; C3-C4-C5-O6 -37°; C4-C5-C7-S8 -1°; C10-C11-N12-C13 -16°; hydrogen bond N12-H···O6 1.95 Å	1.59

### C#Cc1cc(CN)on1

conformer	shape	energy above the lowest (kcal/mol)
1	C4-C5-C6-N7 -113°; C5-C6-N7-H14 57°	0.00
2	C4-C5-C6-N7 -16°; C5-C6-N7-H14 169°	0.35